Calculated positions (Å), relaxed molecules. Atoms in the order of the SMILES, hydrogens last

atom x y z
C1 1.27 -2.59 -0.72
C2 0.52 -1.56 -0.32
C3 0.89 -0.17 -0.55
C4 0.16 0.88 -0.17
O5 -1.04 0.71 0.47
C6 -1.63 1.88 0.91
F7 -0.96 2.38 2.00
H8 2.20 -2.43 -1.25
H9 0.97 -3.61 -0.53
H10 -0.40 -1.74 0.21
H11 1.82 0.04 -1.06
H12 0.46 1.90 -0.33
H13 -2.64 1.64 1.21
H14 -1.60 2.66 0.14

SMILES: C=C/C=C\OCF

atom x y z
C1 -3.40 1.57 -1.75
C2 -2.52 0.64 -1.04
C3 -1.80 -0.13 -0.46
C4 -0.93 -1.02 0.25
C5 0.07 -0.47 1.23
C6 1.38 0.07 0.61
C7 2.26 0.55 1.76
C8 2.10 -1.03 -0.16
C9 1.11 1.25 -0.33
N10 -0.97 -2.30 0.12
O11 -1.93 -2.70 -0.81
H12 -4.22 1.88 -1.10
H13 -3.82 1.09 -2.63
H14 -2.85 2.46 -2.05
H15 -0.40 0.32 1.80
H16 0.33 -1.28 1.91
H17 1.77 1.34 2.32
H18 3.21 0.93 1.38
H19 2.48 -0.27 2.45
H20 3.05 -0.66 -0.55
H21 2.31 -1.88 0.49
H22 1.50 -1.39 -0.99
H23 0.56 2.04 0.19
H24 0.53 0.95 -1.20
H25 2.05 1.67 -0.68
H26 -1.85 -3.65 -0.78

SMILES: CC#C/C(CC(C)(C)C)=N\O